Computed reaction thermochemistry (isolated molecules, 298.15 K, ±0.6 kcal/mol)

reaction: heat of reaction (kcal/mol), Gibbs energy of reaction (kcal/mol), log10 K
CC(C)C(=O)N=[N+]=[N-] + ClCl = CC(C)(Cl)C(=O)N=[N+]=[N-] + Cl: -28.6, -27.6, 20.2
CC(C)C(=O)N=[N+]=[N-] + [H][H] = CC(C)C(N)=O + N#N: -82.5, -84.8, 62.2
CC(C)C(=O)N=[N+]=[N-] + C#C = CC(C)C(=O)n1ccnn1: -60.3, -47.5, 34.8
CC(C)C(=O)N=[N+]=[N-] = CC(C)N=C=O + N#N: -56.0, -66.8, 48.9